# Bond strengths, computed (isolated molecules, 298.15 K, ±2 kJ/mol)

## Brc1ccncc1Cc1ccccc1

bond: radicals formed; bond dissociation enthalpy (kJ/mol)
C-Br: bromine atom, [Br] + [c]1ccncc1Cc1ccccc1; 343.8
C-C: Brc1[c]cncc1 + benzyl radical, [CH2]c1ccccc1; 391.1
C-C: [CH2]c1cnccc1Br + phenyl radical, [c]1ccccc1; 381.5
C-H: Brc1[c]cncc1Cc1ccccc1 + hydrogen atom, [H]; 477.8
C-H: Brc1c[c]ncc1Cc1ccccc1 + hydrogen atom, [H]; 450.8
C-H: Brc1ccn[c]c1Cc1ccccc1 + hydrogen atom, [H]; 448.2
C-H: Brc1ccncc1[CH]c1ccccc1 + hydrogen atom, [H]; 351.8
C-H: Brc1ccncc1Cc1[c]cccc1 + hydrogen atom, [H]; 471.8
C-H: Brc1ccncc1Cc1c[c]ccc1 + hydrogen atom, [H]; 471.1
C-H: Brc1ccncc1Cc1cc[c]cc1 + hydrogen atom, [H]; 472.7

## CSc1cccc(CCC2CC2)c1

C-S: methyl radical, [CH3] + [S]c1cccc(CCC2CC2)c1; 280.7
C-S: C[S] + [c]1cccc(CCC2CC2)c1; 361.4
C-C: CSc1c[c]ccc1 + [CH2]CC1CC1; 431.7
C-C: [CH2]c1cccc(SC)c1 + [CH2]C1CC1; 313.6
C-C: [CH2]Cc1cccc(SC)c1 + [CH]1CC1; 415.0
C-H: [CH2]Sc1cccc(CCC2CC2)c1 + hydrogen atom, [H]; 392.2
C-H: CSc1[c]ccc(CCC2CC2)c1 + hydrogen atom, [H]; 474.9
C-H: CSc1c[c]cc(CCC2CC2)c1 + hydrogen atom, [H]; 470.3
C-H: CSc1cc[c]c(CCC2CC2)c1 + hydrogen atom, [H]; 473.6
C-H: CSc1cccc([CH]CC2CC2)c1 + hydrogen atom, [H]; 370.7
C-H: CSc1cccc(C[CH]C2CC2)c1 + hydrogen atom, [H]; 406.5
C-H: CSc1cccc(CC[C]2CC2)c1 + hydrogen atom, [H]; 445.3
C-H: CSc1cccc(CCC2[CH]C2)c1 + hydrogen atom, [H]; 455.3
C-H: CSc1[c]c(CCC2CC2)ccc1 + hydrogen atom, [H]; 468.5